# Computed reaction enthalpies from bond strengths (isolated molecules, 298.15 K, bond dissociation enthalpies in kJ/mol, ±2 kJ/mol)

CC#CC1CCC(c2ccco2)CC1 + [H][H] → C#CC1CCC(c2ccco2)CC1 + C: ΔH -36.2 kJ/mol
  broken: C-C in CC#CC1CCC(c2ccco2)CC1 523.1, H-H in [H][H] 435.4
  formed: C-H in C#CC1CCC(c2ccco2)CC1 556.7, C-H in C 438.0